## Calculated reaction enthalpies from bond strengths (gas phase, 298.15 K, bond dissociation enthalpies in kcal/mol, machine-learned potential, ±0.5 kcal/mol)

N#CCC(C=O)CCC1CC1 + chlorine, ClCl → N#CCC(Cl)CCC1CC1 + O=CCl
Broken: C-C in N#CCC(C=O)CCC1CC1 82.7, Cl-Cl in chlorine, ClCl 57.8
Formed: C-Cl in N#CCC(Cl)CCC1CC1 84.8, C-Cl in O=CCl 82.9
ΔH = 140.5 - 167.7 = -27.2 kcal/mol

Cc1cccc(O)c1Br + hydrogen, [H][H] → Oc1ccccc1Br + methane, C
Broken: C-C in Cc1cccc(O)c1Br 105.1, H-H in hydrogen, [H][H] 104.1
Formed: C-H in Oc1ccccc1Br 113.7, C-H in methane, C 104.7
ΔH = 209.2 - 218.4 = -9.2 kcal/mol